Distorted molecules: calculated positions (Å), displacements from the relaxed shape (Å), forces (kcal/mol/Å, ±0.2) and work on the way back, half of force times distance (kcal/mol); atoms in the order of the SMILES, hydrogens last

## CC(C)[C@@H](O)[C@@H](O)CC1CC1

atom x y z dx dy dz Fx Fy Fz work
C1 0.489 2.049 1.741 -0.013 -0.029 0.033 34.3 44.3 -52.5 1.7
C2 1.379 0.941 1.299 -0.024 0.023 0.004 45.3 -20.6 -9.9 0.8
C3 2.880 1.148 1.732 0.036 -0.046 0.023 -51.0 76.3 -15.4 2.9
C4 1.335 0.666 -0.211 -0.001 0.003 -0.008 0.2 -0.5 15.6 0.1
O5 2.125 -0.494 -0.494 -0.021 -0.029 -0.003 -6.5 11.0 -12.9 0.1
C6 -0.068 0.442 -0.732 0.001 0.010 0.024 -19.8 -7.8 -24.5 0.3
O7 0.148 0.161 -2.138 0.014 -0.017 0.010 -43.0 -12.6 -14.5 0.3
C8 -0.829 -0.734 -0.094 -0.017 -0.019 -0.005 15.8 13.0 16.3 0.3
C9 -2.164 -1.009 -0.724 -0.026 -0.008 0.021 4.1 50.4 -9.1 0.4
C10 -2.197 -1.965 -1.884 0.022 0.013 0.013 -2.6 -9.8 -22.1 0.2
C11 -2.785 -2.306 -0.553 -0.003 0.034 -0.002 -5.9 -45.6 21.1 0.8
H12 -0.532 1.862 1.602 0.023 0.006 0.033 -33.9 -8.5 0.4 0.4
H13 0.732 2.970 1.121 -0.005 -0.002 -0.007 -7.6 -20.0 12.8 0.0
H14 0.710 2.340 2.718 0.054 0.024 -0.043 2.1 6.0 40.6 0.7
H15 1.096 0.039 1.802 0.024 0.032 0.002 -10.0 -17.7 4.9 0.4
H16 3.487 0.360 1.425 -0.009 -0.013 0.001 22.2 -28.8 -7.8 -0.1
H17 2.877 1.329 2.806 -0.033 -0.005 0.018 8.0 -4.5 0.5 0.1
H18 3.205 2.126 1.224 -0.004 0.022 -0.005 -2.2 -31.3 16.8 0.4
H19 1.746 1.542 -0.741 0.009 -0.003 -0.020 -1.1 -4.0 2.0 0.0
H20 1.981 -0.633 -1.451 -0.014 0.029 -0.030 3.0 -1.4 15.5 0.3
H21 -0.680 1.372 -0.639 -0.032 0.017 0.006 10.2 -12.3 -0.7 0.3
H22 -0.700 -0.245 -2.514 -0.037 -0.007 -0.029 42.0 20.6 21.9 1.2
H23 -0.960 -0.448 0.959 0.016 0.017 -0.003 -2.5 -6.6 -2.2 0.1
H24 -0.185 -1.632 -0.118 0.000 -0.023 -0.003 -7.5 8.2 -0.8 0.1
H25 -2.862 -0.130 -0.787 -0.045 0.028 0.011 18.7 -20.4 1.0 0.7
H26 -2.893 -1.803 -2.694 0.023 -0.025 0.002 -2.7 4.3 1.0 0.1
H27 -1.298 -2.482 -2.234 0.006 -0.012 -0.036 -4.6 7.0 12.0 0.3
H28 -3.862 -2.371 -0.456 -0.007 0.011 -0.006 3.5 0.4 -2.2 0.0
H29 -2.238 -3.049 0.050 0.000 0.016 0.014 -8.8 11.2 -8.0 0.0

Sum of the work: 12.7 kcal/mol. Energy above the relaxed shape: 12.8 kcal/mol

## O=C1[C@@H](OC(F)(F)F)CC[C@H]1c1ccccc1

atom x y z dx dy dz Fx Fy Fz work
O1 0.787 1.459 -1.521 -0.001 -0.127 0.018 292.2 86.2 -256.4 7.9
C2 0.036 1.274 -0.784 0.132 0.044 0.025 -338.3 -102.8 141.9 22.8
C3 -1.542 0.949 -1.276 0.030 -0.147 -0.045 -25.7 211.2 35.4 16.7
O4 -1.679 -0.114 -2.003 -0.062 0.032 -0.034 99.1 -138.1 -3.8 5.2
C5 -2.371 -0.263 -3.089 0.155 -0.069 -0.137 -113.2 92.7 160.7 23.0
F6 -2.450 -1.397 -3.522 0.033 -0.002 -0.024 29.4 -97.9 -65.0 -1.4
F7 -2.223 0.722 -3.828 0.076 0.009 0.076 19.1 48.1 -103.0 3.0
F8 -3.667 -0.049 -2.489 0.105 -0.073 0.020 -29.8 -1.0 -30.7 1.8
C9 -2.345 0.967 0.042 -0.029 -0.006 -0.042 83.8 -9.3 28.3 1.8
C10 -1.250 0.051 1.001 0.088 -0.167 0.010 -52.4 197.7 26.3 18.7
C11 0.054 0.891 0.558 0.025 0.054 -0.108 20.8 -56.7 155.0 9.6
C12 1.252 -0.123 0.854 0.025 -0.105 -0.106 -19.3 198.5 104.3 16.2
C13 2.132 0.384 1.991 0.006 0.051 0.028 45.0 -216.2 -73.9 6.4
C14 3.166 -0.593 2.377 -0.058 -0.119 0.131 -81.4 93.6 -78.5 8.4
C15 3.435 -1.638 1.462 0.001 0.003 -0.061 126.7 6.3 154.7 4.6
C16 2.654 -2.074 0.602 0.111 -0.078 0.088 -197.1 -4.0 -173.7 18.4
C17 1.364 -1.174 0.153 -0.083 0.017 -0.083 383.9 -7.5 336.1 29.9
H18 -1.894 1.970 -1.901 -0.021 0.053 -0.026 23.5 -56.7 29.3 2.1
H19 -3.245 0.524 -0.097 0.035 0.040 -0.066 -61.7 -38.0 -5.5 1.7
H20 -2.573 1.969 0.511 -0.084 -0.010 0.039 20.9 -20.7 -16.9 1.1
H21 -1.590 0.314 2.123 -0.001 0.014 0.078 28.2 -31.2 -57.6 2.5
H22 -1.291 -0.882 0.651 0.038 -0.041 -0.078 1.9 -85.4 -17.7 -2.5
H23 0.090 1.796 1.265 -0.035 0.012 0.055 4.2 -28.4 -23.2 0.9
H24 2.105 1.229 2.493 0.137 -0.016 -0.031 -20.3 92.5 45.1 2.8
H25 3.881 -0.177 2.989 -0.032 0.011 -0.039 36.2 2.2 39.3 1.3
H26 4.310 -2.261 1.735 0.022 0.006 -0.003 -8.7 9.2 -7.3 0.1
H27 2.728 -2.964 0.001 0.023 -0.066 0.059 12.8 -3.8 1.9 -0.3
H28 0.865 -1.416 -0.455 0.102 0.054 0.102 -279.7 -140.5 -345.2 35.7

Sum of the work: 238.5 kcal/mol. Energy above the relaxed shape: 226.5 kcal/mol

## C=C[C@@H](C[C@H](C=C)[S@](C)=O)[C@H]1CO1

atom x y z dx dy dz Fx Fy Fz work
C1 -2.123 0.205 2.032 -0.019 0.016 0.003 5.9 28.4 -11.2 -0.2
C2 -1.256 -0.795 1.878 0.009 0.035 0.038 -19.6 -19.5 0.6 0.4
C3 -0.077 -0.825 0.969 -0.043 0.001 -0.005 41.3 0.4 10.1 0.9
C4 0.075 0.371 0.050 -0.048 -0.045 -0.049 28.1 43.6 20.2 2.2
C5 -0.948 0.439 -1.087 -0.104 0.017 -0.015 102.8 11.7 11.6 5.3
C6 -0.476 -0.315 -2.247 -0.022 0.069 0.025 -46.8 -38.3 -87.1 1.9
C7 0.592 -1.085 -2.451 -0.079 0.000 -0.042 59.9 5.1 56.3 3.5
S8 -1.276 2.105 -1.600 -0.018 -0.028 -0.006 -23.2 43.7 -9.5 0.4
C9 0.396 2.692 -2.074 -0.002 0.001 -0.074 -32.4 79.3 114.6 4.2
O10 -1.708 2.905 -0.395 -0.057 0.053 -0.041 15.5 -16.7 -16.2 0.6
C11 1.190 -0.947 1.859 0.003 0.032 0.015 1.3 -79.4 -68.3 1.8
C12 1.807 -2.278 2.106 0.030 0.009 -0.011 -23.6 -25.8 -5.5 0.4
O13 2.415 -1.422 1.143 0.040 -0.023 -0.022 -24.1 4.1 12.0 0.7
H14 -3.001 0.059 2.636 -0.054 -0.021 -0.060 -1.8 1.2 6.6 0.2
H15 -2.002 1.220 1.568 -0.011 0.075 0.036 -2.8 -27.0 7.1 0.9
H16 -1.473 -1.738 2.415 -0.023 0.024 0.049 4.9 11.9 -8.5 0.1
H17 -0.058 -1.713 0.322 0.005 -0.002 -0.006 -6.3 -2.3 8.5 0.0
H18 1.149 0.508 -0.244 -0.001 0.051 0.024 -21.5 -18.3 -9.8 0.6
H19 0.004 1.304 0.639 0.047 -0.008 -0.062 -13.4 -6.9 2.7 0.4
H20 -1.807 0.094 -0.662 0.022 0.006 0.069 -65.0 -21.1 13.0 0.3
H21 -1.197 -0.380 -3.165 -0.021 0.006 -0.082 21.8 10.0 41.1 1.9
H22 0.792 -1.660 -3.354 -0.068 -0.017 -0.039 -7.8 7.9 3.5 -0.1
H23 1.447 -1.128 -1.638 0.027 0.013 -0.009 -41.8 -2.5 -38.4 0.4
H24 0.885 2.091 -2.690 0.065 0.038 0.084 40.1 -57.9 -71.4 2.8
H25 0.977 2.670 -1.077 -0.030 -0.007 0.023 -18.6 8.0 -33.6 0.1
H26 0.293 3.780 -2.407 -0.005 0.069 -0.044 0.9 -39.5 7.8 1.5
H27 1.418 -0.215 2.516 0.067 -0.032 -0.048 10.1 55.6 44.5 1.6
H28 1.239 -3.208 1.677 -0.079 -0.039 -0.009 28.3 40.5 18.5 2.0
H29 2.403 -2.467 3.029 0.048 -0.024 0.011 -12.4 3.8 -19.2 0.4

Sum of the work: 35.2 kcal/mol. Energy above the relaxed shape: 36.0 kcal/mol

## CCCSSC[N+](=O)[O-]

atom x y z dx dy dz Fx Fy Fz work
C1 2.337 -0.141 1.464 0.026 0.022 -0.024 -22.9 -8.4 31.7 0.8
C2 1.801 -0.142 0.060 0.027 0.055 -0.003 -10.5 -66.0 -14.9 1.9
C3 0.527 -1.058 -0.013 -0.010 0.012 0.021 26.4 2.1 -30.7 0.4
S4 -0.243 -1.166 -1.712 -0.054 -0.018 -0.013 7.2 10.8 17.7 0.4
S5 -0.827 0.767 -2.047 -0.050 0.004 0.001 27.8 -7.1 -14.2 0.7
C6 -2.437 0.796 -1.391 0.009 -0.001 -0.012 -30.6 -9.9 -2.6 0.1
N7 -2.419 0.824 0.077 0.010 0.001 -0.040 -9.4 -27.4 38.7 0.8
O8 -2.074 1.844 0.640 0.015 -0.020 -0.015 2.6 7.6 -4.0 0.0
O9 -2.729 -0.225 0.673 -0.004 -0.011 -0.021 5.2 18.6 -17.6 -0.1
H10 2.568 -1.160 1.847 0.004 0.004 0.010 -4.8 13.2 -10.0 0.0
H11 1.559 0.286 2.164 -0.012 0.033 -0.007 22.2 -7.0 -14.6 0.2
H12 3.245 0.425 1.528 0.036 -0.024 -0.024 8.7 10.3 3.9 0.0
H13 1.492 0.813 -0.264 -0.032 -0.001 -0.002 -0.3 27.4 -8.6 0.0
H14 2.553 -0.584 -0.642 0.020 -0.008 -0.019 -13.5 14.3 9.7 0.3
H15 0.754 -2.110 0.160 -0.025 0.004 -0.017 4.9 -0.1 3.4 0.1
H16 -0.206 -0.763 0.695 0.027 0.002 0.022 -17.7 7.6 12.9 0.1
H17 -3.059 -0.054 -1.689 -0.048 0.026 -0.014 7.8 3.6 2.3 0.2
H18 -2.898 1.716 -1.704 0.007 -0.012 -0.002 -3.1 10.2 -2.9 0.1

Sum of the work: 6.1 kcal/mol. Energy above the relaxed shape: 6.2 kcal/mol